Conformers, calculated (isolated molecules, atoms numbered as in the SMILES, hydrogens last, ±0.4 kJ/mol):

Cc1ncc(Br)c(/C=C\[C@@H]2[N@@](C(F)(F)F)[C@@]2(Cl)C#N)n1:

| conformer | shape | energy above the lowest (kJ/mol) |
| --- | --- | --- |
| 1 | C5-C7-C8-C9 -178°; C8-C9-C10-N11 157°; C10-N11-C12-F13 144° | 0.0 |
| 2 | C5-C7-C8-C9 174°; C8-C9-C10-N11 164°; C10-N11-C12-F13 144° | 0.1 |
| 3 | C5-C7-C8-C9 170°; C8-C9-C10-N11 170°; C10-N11-C12-F13 23° | 0.1 |
| 4 | C5-C7-C8-C9 -166°; C8-C9-C10-N11 -112°; C10-N11-C12-F13 22° | 7.0 |

Cc1ncc(C(=O)Cc2c(N(C)C)ccc(Br)c2[Si](C)(C)C)nn1:

| conformer | shape | energy above the lowest (kJ/mol) |
| --- | --- | --- |
| 1 | C4-C5-C6-O7 23°; C5-C6-C8-C9 54°; C6-C8-C9-C10 32°; C9-C10-N11-C12 79°; C16-C18-Si19-C20 21° | 0.0 |
| 2 | C4-C5-C6-O7 21°; C5-C6-C8-C9 54°; C6-C8-C9-C10 31°; C9-C10-N11-C12 77°; C16-C18-Si19-C20 148° | 0.0 |
| 3 | C4-C5-C6-O7 -6°; C5-C6-C8-C9 -133°; C6-C8-C9-C10 48°; C9-C10-N11-C12 -131°; C16-C18-Si19-C20 -119° | 1.3 |
| 4 | C4-C5-C6-O7 -6°; C5-C6-C8-C9 -131°; C6-C8-C9-C10 42°; C9-C10-N11-C12 94°; C16-C18-Si19-C20 165° | 1.5 |